Distorted molecules: computed positions (Å) and forces (eV/Å, ±0.009); atoms in the order of the SMILES, hydrogens last

COC(CC(F)F)(OC)c1ccc([N+](=O)[O-])cc1

Energy above the relaxed shape: 6.323 eV

atom x y z Fx Fy Fz
C1 1.872 1.402 -1.598 5.278 -2.434 6.583
O2 2.102 -0.015 -0.834 -3.801 1.152 -2.184
C3 0.579 -0.696 -0.724 3.506 1.798 -0.080
C4 1.074 -1.944 -0.077 -4.020 0.029 2.163
C5 -0.171 -2.902 0.078 -1.367 4.111 2.625
F6 -0.934 -2.305 1.292 1.244 -1.281 -2.552
F7 0.123 -4.112 0.490 -0.134 -0.473 -0.816
O8 -0.097 -0.667 -1.930 1.615 -1.988 0.286
C9 0.596 -1.545 -2.926 -0.162 6.338 -2.316
C10 -0.094 0.138 0.231 -2.521 5.235 4.735
C11 0.413 0.742 1.530 5.261 -5.454 -3.911
C12 -0.299 1.469 2.383 1.376 0.548 -0.284
C13 -1.548 1.910 1.932 3.040 1.795 8.470
N14 -2.189 2.661 3.059 -7.673 2.549 -6.334
O15 -3.412 3.126 2.592 3.551 -1.718 1.698
O16 -1.792 3.047 4.074 2.486 -0.145 2.871
C17 -2.120 1.596 0.843 -2.283 -1.555 -3.781
C18 -1.344 0.707 0.070 -2.310 -2.180 -4.659
H19 1.327 1.325 -2.418 -2.230 -0.350 -3.490
H20 1.528 1.985 -0.756 -0.612 0.551 -0.492
H21 2.982 1.551 -1.637 -1.193 0.541 -0.959
H22 1.621 -1.617 0.837 -0.778 -0.847 -0.504
H23 1.675 -2.419 -0.699 3.186 -2.090 -2.748
H24 -0.935 -2.707 -0.791 1.406 -1.330 1.604
H25 0.562 -2.540 -2.680 -0.303 -2.280 0.345
H26 -0.012 -1.158 -3.883 1.556 -1.733 1.868
H27 1.679 -1.113 -3.007 -1.870 -1.179 0.126
H28 1.581 0.313 1.647 -3.120 1.753 0.542
H29 0.296 1.809 3.227 -1.041 0.237 0.244
H30 -3.165 1.906 0.663 0.968 -0.369 -0.304
H31 -1.923 0.319 -0.848 0.944 0.766 1.258

CC(=O)N[C@@H](C#N)Cc1ccccc1

Energy above the relaxed shape: 10.158 eV

atom x y z Fx Fy Fz
C1 0.913 2.841 1.690 12.065 -7.153 2.545
C2 0.702 1.406 2.107 14.782 2.004 7.408
O3 1.686 0.724 2.847 -4.697 3.421 -2.877
N4 -0.180 0.832 1.584 -9.913 -6.798 -4.786
C5 -0.507 -0.657 1.770 0.275 2.056 -7.346
C6 -1.863 -1.021 1.604 -7.528 0.856 -1.806
N7 -3.041 -1.127 1.340 5.037 0.079 1.244
C8 0.238 -1.574 0.717 1.953 1.876 2.270
C9 0.018 -1.307 -0.644 2.655 5.908 -3.079
C10 -1.028 -1.497 -1.384 1.293 3.254 -5.856
C11 -1.205 -0.950 -2.706 -2.822 -3.710 1.427
C12 -0.314 -0.096 -3.156 -3.493 -0.133 -7.861
C13 0.716 0.270 -2.428 3.054 6.259 -8.792
C14 0.748 -0.297 -1.339 8.792 -1.707 12.692
H15 0.290 3.331 1.277 -8.428 6.371 -4.671
H16 1.539 3.200 2.432 0.063 1.710 2.118
H17 1.971 2.927 0.921 -3.168 -1.031 1.374
H18 -0.621 1.488 0.970 -1.568 -1.097 -0.842
H19 -0.330 -0.908 2.666 2.550 -1.493 6.664
H20 1.291 -1.531 0.934 0.532 0.367 0.183
H21 0.027 -2.557 0.767 -1.337 -3.427 1.537
H22 -1.592 -2.073 -0.957 -7.364 -6.357 3.343
H23 -1.955 -1.438 -3.380 0.539 0.873 0.903
H24 -0.429 0.093 -4.331 0.481 0.211 2.725
H25 1.393 0.962 -3.171 -0.687 -1.420 3.231
H26 1.857 0.041 -0.640 -3.065 -0.919 -1.748